Calculated forces (kcal/mol/Å, ±0.2) and positions (Å), a distorted molecule. Atoms in the order of the SMILES, hydrogens last

## CP(C)/C=C/C=C/C=C/N

Energy above the relaxed shape: 31.1 kcal/mol

24
forces, positions
C 25.5 -33.0 -48.1 -1.891 -2.599 -2.624
P -4.4 13.5 43.6 -0.992 -2.899 -1.114
C 23.5 51.0 13.1 -2.432 -3.466 -0.056
C 7.7 18.3 -9.7 -0.954 -1.160 -0.493
C -5.7 -63.6 -24.5 0.199 -0.537 -0.109
C -94.5 -14.9 -18.0 0.331 0.826 0.256
C 61.5 121.6 60.7 1.435 1.350 0.628
C -115.8 -48.5 -49.7 1.641 2.776 1.176
C -8.6 69.7 13.7 2.776 3.252 1.557
N -105.0 33.3 -18.3 3.073 4.564 1.870
H 6.2 7.2 9.7 -2.203 -3.552 -3.103
H -29.7 29.0 3.9 -2.771 -2.056 -2.487
H -13.3 1.3 10.1 -1.198 -2.143 -3.361
H -1.4 11.9 -4.0 -3.315 -2.848 -0.146
H 2.9 -4.8 -4.8 -2.161 -3.478 1.002
H -14.0 -62.8 -13.9 -2.711 -4.390 -0.390
H 11.0 -12.9 6.0 -1.868 -0.532 -0.606
H -10.9 20.4 7.0 1.090 -1.211 -0.155
H 14.4 -1.9 -0.7 -0.619 1.390 0.260
H 43.1 -37.7 -3.7 2.308 0.819 0.724
H 23.7 -12.8 7.1 0.713 3.414 1.119
H 88.0 -63.4 -3.8 3.576 2.691 1.438
H 63.0 -28.5 -9.4 2.157 5.120 2.097
H 32.8 7.5 33.8 3.799 4.718 2.487